## Vibrations (calculated, isolated molecules, harmonic)

### CN[C@H](C/C=N/O)O[C@H]1C[C@@H]2[C@@H]1COC[C@@H]2OC, C12H22N2O4

Harmonic vibrations (cm^-1): 14, 27, 45, 52, 75, 93, 113, 134, 138, 169, 183, 211, 229, 240, 243, 261, 292, 317, 350, 361, 386, 397, 422, 432, 478, 502, 559, 568, 619, 637, 695, 740, 789, 807, 834, 846, 863, 912, 919, 945, 962, 971, 989, 1000, 1003, 1027, 1064, 1073, 1110, 1117, 1130, 1137, 1149, 1157, 1169, 1176, 1177, 1184, 1198, 1203, 1215, 1236, 1245, 1254, 1268, 1280, 1281, 1283, 1316, 1324, 1346, 1357, 1360, 1389, 1396, 1403, 1414, 1427, 1441, 1454, 1463, 1472, 1479, 1490, 1498, 1501, 1506, 1510, 1519, 1522, 1539, 1705, 2966, 2982, 2983, 2986, 3001, 3011, 3016, 3022, 3049, 3064, 3068, 3070, 3104, 3112, 3116, 3124, 3136, 3140, 3141, 3148, 3560, 3847
Zero-point energy: 217.9 kcal/mol
Entropy at 298.15 K (vibrations below 60 cm^-1 counted as 60): 588.1 J/(mol K)
Rotational constants (GHz): 0.710, 0.185, 0.182

### CN[C@H](C/C=N/O)O[C@@H]1C[C@@H]2[C@@H]1COC[C@@H]2OC, C12H22N2O4

Harmonic vibrations (cm^-1): 23, 26, 45, 51, 62, 78, 104, 123, 144, 152, 164, 213, 232, 238, 266, 274, 311, 340, 348, 352, 364, 395, 408, 428, 470, 519, 584, 608, 616, 629, 685, 729, 776, 823, 840, 856, 872, 913, 923, 943, 957, 960, 991, 1001, 1006, 1025, 1044, 1068, 1072, 1104, 1117, 1133, 1154, 1157, 1163, 1176, 1183, 1184, 1197, 1214, 1219, 1236, 1250, 1257, 1270, 1277, 1279, 1291, 1312, 1317, 1323, 1355, 1364, 1390, 1394, 1404, 1409, 1424, 1437, 1443, 1461, 1479, 1485, 1486, 1491, 1500, 1506, 1512, 1514, 1522, 1536, 1704, 2969, 2987, 3001, 3014, 3015, 3032, 3036, 3052, 3057, 3066, 3069, 3075, 3092, 3109, 3112, 3125, 3131, 3135, 3137, 3142, 3568, 3847
Zero-point energy: 217.9 kcal/mol
Entropy at 298.15 K (vibrations below 60 cm^-1 counted as 60): 592.7 J/(mol K)
Rotational constants (GHz): 0.874, 0.162, 0.155

### CN[C@](CN)(CCc1nnno1)[C@H]1C[C@H]2CC[C@H](N(C)C)C[C@@H]2S1, C16H30N6OS

Harmonic vibrations (cm^-1): 16, 18, 30, 43, 62, 71, 88, 97, 108, 121, 140, 153, 166, 192, 197, 227, 245, 249, 255, 277, 280, 291, 300, 317, 328, 333, 338, 350, 356, 380, 411, 429, 447, 472, 513, 518, 525, 565, 579, 602, 682, 686, 693, 716, 756, 772, 778, 804, 810, 850, 852, 876, 886, 896, 910, 948, 967, 972, 996, 1003, 1007, 1027, 1045, 1060, 1068, 1069, 1078, 1080, 1087, 1095, 1103, 1120, 1120, 1126, 1132, 1150, 1152, 1163, 1172, 1183, 1191, 1193, 1200, 1230, 1243, 1268, 1278, 1282, 1292, 1299, 1307, 1311, 1318, 1320, 1335, 1341, 1351, 1363, 1376, 1380, 1388, 1393, 1394, 1401, 1415, 1432, 1438, 1445, 1456, 1473, 1485, 1488, 1490, 1490, 1495, 1499, 1501, 1506, 1508, 1513, 1516, 1517, 1526, 1536, 1594, 1648, 2951, 2958, 2993, 2996, 3003, 3009, 3013, 3018, 3031, 3036, 3043, 3051, 3064, 3069, 3071, 3072, 3078, 3079, 3084, 3085, 3089, 3094, 3098, 3117, 3123, 3131, 3139, 3505, 3509, 3598
Zero-point energy: 296.7 kcal/mol
Entropy at 298.15 K (vibrations below 60 cm^-1 counted as 60): 693.2 J/(mol K)
Rotational constants (GHz): 0.408, 0.094, 0.081